Reaction energies, calculated (isolated molecules, 298.15 K, ±3 kJ/mol)

reaction,ΔH (kJ/mol),Gibbs energy of reaction (kJ/mol)
CCOc1ncsn1 + O[N+](=O)[O-] (nitric acid) → CCOc1nsc([N+](=O)[O-])n1 + O (water),-88.1,-83.2
CCOc1ncsn1 + C (methane) → CC (ethane) + COc1ncsn1,24.7,21.7